# Enthalpies of isomers, computed (gas phase, 298.15 K)

## C8H11NO2 (±0.009 eV)

isomer: enthalpy above the lowest of these (eV)
NC[C@H]1C=C[C@@H](C(=O)O)C=C1: 0.000
NC[C@H]1C=C[C@H](C(=O)O)C=C1: 0.035

## C13H17BO2 (±0.011 eV)

OB(O)[C@@H]1C=CCC[C@H]1Cc1ccccc1: 0.000
OB(O)[C@@H]1C=CCC[C@@H]1Cc1ccccc1: 0.026

## C12H16OS (±0.03 eV)

CSc1cccc(C(=O)CC(C)C)c1: 0.000
CSC[C@@H](CC=O)c1ccc(C)cc1: 0.308
c1ccc(CO[C@@H]2CCCCS2)cc1: 0.338
CS[C@@H]1C[C@@H](Cc2ccccc2)CO1: 0.440
COc1ccc([C@@H]2CC[C@H](S)C2)cc1: 0.524